**Conformers, calculated (isolated molecules, atoms numbered as in the SMILES, hydrogens last, ±0.1 kcal/mol)**

CC(=O)O[C@@H]1CC[C@H]1CCO:

conformer	shape	relative energy (kcal/mol)
1	C1-C2-O4-C5 180°; C2-O4-C5-C6 176°; C7-C8-C9-C10 179°; C8-C9-C10-O11 -67°; C9-C10-O11-H25 78°; hydrogen bond O11-H···O3 1.91 Å	0.00
2	C1-C2-O4-C5 -179°; C2-O4-C5-C6 173°; C7-C8-C9-C10 168°; C8-C9-C10-O11 57°; C9-C10-O11-H25 -85°; hydrogen bond O11-H···O3 2.00 Å	0.45
3	C1-C2-O4-C5 -180°; C2-O4-C5-C6 -173°; C7-C8-C9-C10 -66°; C8-C9-C10-O11 -62°; C9-C10-O11-H25 -179°	1.83
4	C1-C2-O4-C5 180°; C2-O4-C5-C6 -77°; C7-C8-C9-C10 -68°; C8-C9-C10-O11 -62°; C9-C10-O11-H25 180°	2.09
5	C1-C2-O4-C5 179°; C2-O4-C5-C6 -76°; C7-C8-C9-C10 176°; C8-C9-C10-O11 66°; C9-C10-O11-H25 -174°	2.10

CC(=O)O[C@@H]1CC[C@@H]1Cl:

conformer	shape	relative energy (kcal/mol)
1	C1-C2-O4-C5 -179°; C2-O4-C5-C6 -84°	0.00
2	C1-C2-O4-C5 177°; C2-O4-C5-C6 43°	3.16
3	C1-C2-O4-C5 8°; C2-O4-C5-C6 -174°	5.72
4	C1-C2-O4-C5 -7°; C2-O4-C5-C6 -86°	7.62

18
CC(=O)O[C@@H]1CC[C@@H]1Cl conformer 1, 0.00 kcal/mol
C 0.486 2.485 -1.554
C -0.154 1.744 -0.420
O -0.621 2.238 0.573
O -0.152 0.415 -0.655
C -0.772 -0.367 0.361
C 0.202 -0.663 1.519
C 0.668 -1.929 0.756
C -0.657 -1.853 -0.012
Cl -0.701 -2.320 -1.715
H 1.496 2.114 -1.712
H -0.076 2.306 -2.468
H 0.505 3.544 -1.327
H -1.755 0.034 0.588
H 0.938 0.110 1.719
H -0.336 -0.900 2.433
H 1.506 -1.709 0.100
H 0.863 -2.837 1.319
H -1.440 -2.412 0.494

18
CC(=O)O[C@@H]1CC[C@@H]1Cl conformer 2, 3.16 kcal/mol
C -2.606 1.372 0.132
C -1.224 0.817 0.301
O -0.340 1.330 0.934
O -1.115 -0.359 -0.353
C 0.123 -1.058 -0.392
C 0.991 -1.174 0.884
C 2.053 -0.237 0.254
C 1.326 -0.371 -1.093
Cl 1.013 1.089 -2.040
H -2.672 2.327 0.640
H -2.824 1.490 -0.927
H -3.333 0.676 0.546
H -0.150 -2.004 -0.849
H 1.337 -2.197 1.019
H 0.537 -0.819 1.801
H 1.985 0.770 0.649
H 3.084 -0.581 0.260
H 1.813 -1.072 -1.766

18
CC(=O)O[C@@H]1CC[C@@H]1Cl conformer 3, 5.72 kcal/mol
C 2.139 -1.216 -0.516
C 1.233 -1.502 0.651
O 1.312 -2.485 1.330
O 0.300 -0.566 0.983
C 0.080 0.564 0.160
C -0.904 1.490 0.896
C -2.071 0.790 0.160
C -1.043 0.337 -0.882
Cl -1.223 -1.267 -1.604
H 2.771 -2.084 -0.662
H 2.764 -0.349 -0.304
H 1.569 -1.018 -1.420
H 1.015 0.986 -0.201
H -0.779 2.526 0.592
H -0.876 1.411 1.978
H -2.902 1.391 -0.195
H -2.438 -0.060 0.729
H -0.946 1.051 -1.696

18
CC(=O)O[C@@H]1CC[C@@H]1Cl conformer 4, 7.62 kcal/mol
C 2.127 1.066 0.727
C 2.022 -0.032 -0.299
O 2.959 -0.672 -0.682
O 0.799 -0.287 -0.831
C -0.347 0.365 -0.310
C -0.932 -0.400 0.899
C -1.766 -1.248 -0.093
C -1.585 -0.102 -1.094
Cl -1.425 -0.462 -2.811
H 1.894 2.028 0.273
H 3.146 1.081 1.096
H 1.435 0.909 1.552
H -0.192 1.439 -0.238
H -0.211 -0.925 1.520
H -1.554 0.245 1.517
H -2.783 -1.516 0.177
H -1.216 -2.128 -0.414
H -2.373 0.639 -0.989

CC(=O)O[C@@H]1CC[C@H]1Cl:

conformer	shape	relative energy (kcal/mol)
1	C1-C2-O4-C5 -179°; C2-O4-C5-C6 -78°	0.00
2	C1-C2-O4-C5 180°; C2-O4-C5-C6 -82°	0.05
3	C1-C2-O4-C5 -179°; C2-O4-C5-C6 56°	1.58
4	C1-C2-O4-C5 -180°; C2-O4-C5-C6 -81°	3.25

18
CC(=O)O[C@@H]1CC[C@H]1Cl conformer 1, 0.00 kcal/mol
C -0.741 1.326 -2.768
C -0.752 0.271 -1.706
O -1.516 -0.656 -1.639
O 0.227 0.485 -0.801
C 0.304 -0.487 0.232
C -0.702 -0.434 1.392
C 0.481 -0.763 2.336
C 1.409 -0.219 1.240
Cl 2.983 -0.990 0.985
H -0.837 2.309 -2.312
H -1.556 1.151 -3.460
H 0.211 1.300 -3.295
H 0.370 -1.486 -0.195
H -1.063 0.582 1.540
H -1.536 -1.125 1.346
H 0.613 -1.836 2.455
H 0.525 -0.276 3.305
H 1.579 0.849 1.345

18
CC(=O)O[C@@H]1CC[C@H]1Cl conformer 2, 0.05 kcal/mol
C 1.114 0.097 2.958
C 0.083 -0.109 1.891
O -0.974 -0.665 2.032
O 0.496 0.403 0.710
C -0.421 0.243 -0.361
C -0.457 -1.089 -1.126
C -0.608 -0.254 -2.423
C 0.014 0.919 -1.650
Cl -0.570 2.561 -1.969
H 0.671 -0.108 3.926
H 1.505 1.110 2.919
H 1.942 -0.589 2.788
H -1.417 0.553 -0.053
H -1.246 -1.785 -0.863
H 0.512 -1.583 -1.080
H -0.090 -0.584 -3.317
H -1.652 -0.053 -2.651
H 1.097 0.933 -1.733

18
CC(=O)O[C@@H]1CC[C@H]1Cl conformer 3, 1.58 kcal/mol
C 0.806 1.904 -2.299
C 0.670 1.103 -1.040
O 1.423 1.148 -0.101
O -0.422 0.315 -1.100
C -0.737 -0.513 0.012
C -0.931 0.049 1.432
C -0.400 -1.313 1.948
C 0.275 -1.508 0.581
Cl 0.296 -3.135 -0.126
H 0.865 1.234 -3.153
H 1.697 2.518 -2.240
H -0.074 2.529 -2.430
H -1.628 -1.052 -0.304
H -0.237 0.854 1.645
H -1.944 0.332 1.704
H -1.201 -2.034 2.092
H 0.254 -1.306 2.814
H 1.286 -1.124 0.564

18
CC(=O)O[C@@H]1CC[C@H]1Cl conformer 4, 3.25 kcal/mol
C -0.775 2.671 1.173
C -0.398 1.776 0.032
O -0.609 1.990 -1.132
O 0.233 0.667 0.475
C 0.636 -0.239 -0.558
C -0.522 -1.129 -1.043
C -0.092 -2.198 -0.009
C 1.253 -1.461 0.142
Cl 2.543 -2.183 -0.846
H 0.123 2.982 1.703
H -1.302 3.537 0.792
H -1.401 2.126 1.876
H 1.236 0.282 -1.297
H -0.361 -1.453 -2.068
H -1.515 -0.700 -0.951
H -0.667 -2.139 0.912
H -0.035 -3.230 -0.340
H 1.652 -1.297 1.137

CC(=O)O[C@@H]1CC[C@@H]1N(C)C:

conformer	shape	relative energy (kcal/mol)
1	C1-C2-O4-C5 -173°; C2-O4-C5-C6 -172°; C7-C8-N9-C10 51°	0.00
2	C1-C2-O4-C5 -176°; C2-O4-C5-C6 -170°; C7-C8-N9-C10 173°	0.39
3	C1-C2-O4-C5 -179°; C2-O4-C5-C6 -82°; C7-C8-N9-C10 66°	1.05
4	C1-C2-O4-C5 179°; C2-O4-C5-C6 -75°; C7-C8-N9-C10 -175°	1.84
5	C1-C2-O4-C5 177°; C2-O4-C5-C6 -164°; C7-C8-N9-C10 -170°	1.88